Conformers (computed, isolated molecules, atoms numbered as in the SMILES, hydrogens last, from a machine-learned potential, ±0.1 kcal/mol):

**C[Si](C)(C)/C=C\C=C/C(F)(F)F**

| conformer | shape | relative energy (kcal/mol) |
| --- | --- | --- |
| 1 | C1-Si2-C5-C6 60°; C5-C6-C7-C8 -179°; C7-C8-C9-F10 59° | 0.00 |
| 2 | C1-Si2-C5-C6 179°; C5-C6-C7-C8 -179°; C7-C8-C9-F10 -110° | 0.59 |
| 3 | C1-Si2-C5-C6 180°; C5-C6-C7-C8 180°; C7-C8-C9-F10 0° | 0.62 |
| 4 | C1-Si2-C5-C6 16°; C5-C6-C7-C8 76°; C7-C8-C9-F10 15° | 4.56 |

**C[Si](C)(C)/C=C\C=C\C(F)(F)F**

| conformer | shape | relative energy (kcal/mol) |
| --- | --- | --- |
| 1 | C1-Si2-C5-C6 61°; C5-C6-C7-C8 -180°; C7-C8-C9-F10 121° | 0.00 |
| 2 | C1-Si2-C5-C6 96°; C5-C6-C7-C8 -47°; C7-C8-C9-F10 -122° | 3.47 |
| 3 | C1-Si2-C5-C6 151°; C5-C6-C7-C8 46°; C7-C8-C9-F10 -122° | 3.47 |

**O=C1N[C@@H](S)[C@@H]1F**

| conformer | shape | relative energy (kcal/mol) |
| --- | --- | --- |
| 1 | N3-C4-S5-H10 55° | 0.00 |
| 2 | N3-C4-S5-H10 -86° | 0.90 |
| 3 | N3-C4-S5-H10 -167° | 0.95 |

**O=C1N[C@@H](S)[C@H]1F**

| conformer | shape | relative energy (kcal/mol) |
| --- | --- | --- |
| 1 | N3-C4-S5-H10 65° | 0.00 |
| 2 | N3-C4-S5-H10 -88° | 1.58 |
| 3 | N3-C4-S5-H10 -170° | 2.18 |

**CCN(CC(F)F)c1cc(F)cnn1**

| conformer | shape | relative energy (kcal/mol) |
| --- | --- | --- |
| 1 | C1-C2-N3-C4 -92°; C2-N3-C4-C5 -98°; N3-C4-C5-F6 60°; C2-N3-C8-C9 -4° | 0.00 |
| 2 | C1-C2-N3-C4 -105°; C2-N3-C4-C5 100°; N3-C4-C5-F6 -63°; C2-N3-C8-C9 5° | 0.28 |
| 3 | C1-C2-N3-C4 28°; C2-N3-C4-C5 86°; N3-C4-C5-F6 -175°; C2-N3-C8-C9 9° | 1.76 |
| 4 | C1-C2-N3-C4 94°; C2-N3-C4-C5 86°; N3-C4-C5-F6 -64°; C2-N3-C8-C9 -7° | 2.57 |

**CC(=O)[C@@H]1CC[C@@H]2CCC[C@@H]21**

| conformer | shape | relative energy (kcal/mol) |
| --- | --- | --- |
| 1 | C1-C2-C4-C5 -168° | 0.00 |
| 2 | C1-C2-C4-C5 179° | 1.21 |
| 3 | C1-C2-C4-C5 -33° | 1.46 |
| 4 | C1-C2-C4-C5 -161° | 2.36 |
| 5 | C1-C2-C4-C5 -42° | 2.48 |